**Deprotonation enthalpies (computed, gas phase, 298.15 K, from a machine-learned potential, ±0.5 kcal/mol)**

OCc1ccc(S)[nH]1

| ion formed | atom | deprotonation enthalpy (kcal/mol) |
| --- | --- | --- |
| OCc1ccc([S-])[nH]1 | S | 336.7 |
| OCc1ccc(S)[n-]1 | N | 343.8 |
| [O-]Cc1ccc(S)[nH]1 | O | 361.1 |

O=C1OC(Cl)CC1F

| ion formed | atom | deprotonation enthalpy (kcal/mol) |
| --- | --- | --- |
| O=C1OC(Cl)C[C-]1F | C | 357.6 |